Geometry and vibrations, computed (isolated molecules, Å, at the energy minimum):

**O=C(O)N(C(=O)C1CCCC1)c1nccc2ccccc12, C16H16N2O3**

37
C16H16N2O3
O -2.026 0.792 -2.937
C -2.282 0.976 -1.781
O -3.327 1.642 -1.340
N -1.402 0.469 -0.770
C -1.605 0.613 0.591
O -2.583 1.214 1.026
C -0.598 -0.019 1.514
C -0.402 0.794 2.808
C -0.309 -0.258 3.912
C -1.353 -1.281 3.478
C -1.111 -1.421 1.973
C -0.325 -0.339 -1.271
N -0.496 -1.628 -1.194
C 0.508 -2.423 -1.654
C 1.671 -1.936 -2.183
C 1.866 -0.537 -2.262
C 3.044 0.049 -2.783
C 3.176 1.413 -2.822
C 2.140 2.249 -2.347
C 0.987 1.708 -1.841
C 0.831 0.303 -1.790
H -3.304 1.630 -0.349
H 0.350 -0.132 0.993
H 0.470 1.443 2.749
H -1.281 1.417 2.973
H -0.491 0.156 4.902
H 0.682 -0.719 3.916
H -2.351 -0.879 3.658
H -1.275 -2.234 3.999
H -0.335 -2.160 1.775
H -1.996 -1.736 1.425
H 0.329 -3.486 -1.579
H 2.437 -2.610 -2.539
H 3.834 -0.594 -3.147
H 4.077 1.857 -3.220
H 2.259 3.321 -2.391
H 0.191 2.348 -1.489

Vibrational wavenumbers, cm⁻¹: 19, 29, 46, 51, 62, 81, 112, 140, 170, 188, 221, 269, 284, 294, 319, 358, 420, 434, 474, 478, 480, 529, 543, 555, 580, 613, 654, 677, 714, 734, 753, 761, 790, 805, 809, 827, 842, 853, 883, 887, 893, 907, 927, 940, 958, 977, 982, 986, 1006, 1016, 1037, 1039, 1058, 1084, 1103, 1133, 1162, 1176, 1186, 1198, 1220, 1235, 1244, 1266, 1272, 1289, 1303, 1317, 1320, 1346, 1352, 1359, 1368, 1398, 1422, 1430, 1458, 1491, 1493, 1497, 1499, 1518, 1522, 1540, 1614, 1631, 1675, 1702, 1854, 3038, 3051, 3066, 3067, 3096, 3105, 3109, 3121, 3126, 3184, 3188, 3194, 3203, 3205, 3213, 3234
Zero-point energy: 785.6 kJ/mol
Entropy at 298.15 K (vibrations below 60 cm^-1 counted as 60): 562.4 J/(mol K)
Rotational constants (GHz): 0.447, 0.252, 0.215

**O=C(O)N(C(=O)Nc1cc[nH]c1)[C@H]1CNc2sc(O)nc21, C11H11N5O4S**

32
C11H11N5O4S
O -2.368 -0.429 -0.687
C -1.256 -0.813 -0.992
O -1.062 -1.537 -2.112
N -0.096 -0.618 -0.299
C -0.050 -0.005 1.008
O 1.005 0.037 1.610
N -1.211 0.480 1.472
C -1.351 1.080 2.730
C -2.595 1.561 3.222
C -2.355 2.083 4.468
N -1.026 1.933 4.736
C -0.390 1.320 3.684
C 1.223 -0.991 -0.859
C 1.442 -2.497 -1.202
N 1.640 -2.635 -2.674
C 1.742 -1.305 -3.107
S 2.123 -0.581 -4.629
C 1.948 0.966 -3.828
O 2.128 2.068 -4.572
N 1.664 0.959 -2.571
C 1.546 -0.357 -2.170
H -1.932 -1.578 -2.527
H -2.024 0.381 0.879
H -3.545 1.525 2.717
H -3.021 2.543 5.174
H -0.571 2.225 5.578
H 0.660 1.108 3.687
H 1.912 -0.696 -0.076
H 2.351 -2.833 -0.709
H 0.615 -3.117 -0.870
H 0.849 -3.096 -3.104
H 2.004 2.817 -3.978

Vibrational wavenumbers, cm⁻¹: 19, 30, 55, 64, 80, 85, 99, 113, 186, 199, 219, 238, 264, 272, 316, 339, 370, 381, 387, 400, 445, 459, 473, 521, 546, 558, 595, 610, 630, 644, 666, 680, 685, 700, 702, 731, 763, 773, 787, 790, 793, 842, 861, 885, 902, 967, 986, 994, 1043, 1046, 1083, 1087, 1113, 1157, 1165, 1177, 1223, 1249, 1259, 1265, 1283, 1285, 1319, 1357, 1382, 1394, 1415, 1428, 1432, 1485, 1488, 1500, 1519, 1582, 1618, 1630, 1637, 1745, 1788, 3083, 3139, 3152, 3250, 3279, 3316, 3516, 3520, 3702, 3788, 3790
Zero-point energy: 620.8 kJ/mol
Entropy at 298.15 K (vibrations below 60 cm^-1 counted as 60): 578.5 J/(mol K)
Rotational constants (GHz): 0.650, 0.139, 0.133

**O=C(O)N(C(=O)Nc1ccccn1)c1ccccc1, C13H11N3O3**

30
C13H11N3O3
O 0.531 3.798 -1.529
C -0.180 2.855 -1.727
O -1.128 2.814 -2.640
N -0.022 1.672 -0.940
C -0.803 0.532 -1.098
O -1.700 0.463 -1.936
N -0.491 -0.486 -0.259
C -1.104 -1.746 -0.160
C -2.171 -2.171 -0.951
C -2.659 -3.448 -0.721
C -2.086 -4.243 0.263
C -1.030 -3.715 0.990
N -0.540 -2.490 0.790
C 1.011 1.725 0.056
C 2.299 1.318 -0.269
C 3.291 1.352 0.703
C 2.994 1.795 1.987
C 1.704 2.207 2.303
C 0.706 2.173 1.335
H -1.566 1.929 -2.595
H 0.260 -0.360 0.402
H -2.587 -1.526 -1.704
H -3.485 -3.817 -1.313
H -2.444 -5.241 0.465
H -0.548 -4.291 1.768
H 2.514 0.986 -1.275
H 4.295 1.038 0.455
H 3.768 1.821 2.741
H 1.474 2.557 3.299
H -0.300 2.498 1.560

Vibrational wavenumbers, cm⁻¹: 23, 26, 45, 56, 73, 106, 121, 126, 232, 237, 248, 314, 374, 415, 416, 432, 442, 477, 523, 540, 605, 625, 626, 631, 669, 707, 724, 755, 758, 780, 781, 792, 853, 858, 882, 888, 907, 935, 985, 989, 1007, 1010, 1011, 1016, 1024, 1050, 1069, 1097, 1111, 1135, 1169, 1176, 1191, 1225, 1258, 1297, 1314, 1317, 1331, 1350, 1350, 1473, 1488, 1499, 1514, 1534, 1581, 1631, 1638, 1645, 1649, 1709, 1857, 3182, 3189, 3194, 3198, 3201, 3208, 3216, 3219, 3266, 3280, 3592
Zero-point energy: 600.8 kJ/mol
Entropy at 298.15 K (vibrations below 60 cm^-1 counted as 60): 530.4 J/(mol K)
Rotational constants (GHz): 0.587, 0.262, 0.193

**O=C(O)N(C(=O)c1cc(N(O)B(O)O)[nH]n1)[C@]1(Cl)CN[C@H]1/C=N\O, C9H12BClN6O7**

36
C9H12BClN6O7
O -0.409 -1.662 -2.207
C 0.276 -1.197 -1.336
O 1.459 -0.601 -1.540
N -0.000 -1.325 0.022
C 0.336 -0.365 1.004
O 0.414 -0.681 2.168
C 0.457 1.040 0.579
C 1.094 2.070 1.303
C 0.820 3.195 0.561
N 1.199 4.515 0.744
O 1.923 4.720 1.929
B 0.723 5.694 0.087
O -0.055 5.512 -1.022
O 1.044 6.933 0.531
N 0.076 2.805 -0.503
N -0.167 1.484 -0.505
C -0.894 -2.379 0.417
Cl -2.572 -1.732 0.581
C -0.551 -3.234 1.646
N -0.970 -4.468 0.926
C -0.864 -3.712 -0.363
C -1.886 -4.015 -1.401
N -1.820 -4.980 -2.233
O -0.637 -5.715 -2.071
H 1.533 -0.488 -2.495
H 1.631 1.996 2.230
H 2.828 4.467 1.711
H -0.351 6.344 -1.395
H 1.540 6.899 1.353
H -0.322 3.408 -1.203
H -1.076 -3.000 2.566
H 0.523 -3.247 1.819
H -1.955 -4.632 1.110
H 0.136 -3.869 -0.768
H -2.775 -3.406 -1.478
H -0.713 -6.373 -2.766

Vibrational wavenumbers, cm⁻¹: 15, 25, 28, 36, 50, 63, 85, 106, 114, 125, 138, 142, 164, 165, 178, 204, 214, 224, 254, 294, 300, 327, 346, 382, 386, 399, 407, 422, 439, 462, 464, 522, 531, 540, 555, 581, 584, 597, 618, 629, 648, 668, 677, 705, 723, 761, 776, 793, 815, 864, 888, 900, 920, 941, 956, 978, 1004, 1009, 1034, 1049, 1055, 1084, 1131, 1137, 1154, 1181, 1191, 1195, 1210, 1254, 1281, 1291, 1300, 1317, 1331, 1345, 1393, 1397, 1418, 1429, 1447, 1464, 1488, 1491, 1501, 1526, 1641, 1706, 1752, 1818, 3081, 3093, 3170, 3212, 3297, 3492, 3648, 3752, 3800, 3848, 3855, 3880
Zero-point energy: 671.6 kJ/mol
Entropy at 298.15 K (vibrations below 60 cm^-1 counted as 60): 674.6 J/(mol K)
Rotational constants (GHz): 0.600, 0.095, 0.090

**O=C(O)N(/C=N\O)S(=O)(=O)c1nnc2cnncc2n1, C7H5N7O5S**

25
C7H5N7O5S
O -1.264 0.890 -1.767
C -1.682 1.731 -1.022
O -2.851 2.360 -1.127
N -0.953 2.223 0.070
C -1.561 2.659 1.277
N -2.506 2.054 1.878
O -2.885 0.886 1.236
S 0.707 2.064 0.015
O 1.167 2.610 1.243
O 1.173 2.509 -1.241
C 0.917 0.285 0.088
N 0.168 -0.305 1.060
N 0.244 -1.595 1.192
C 1.080 -2.259 0.351
C 1.217 -3.670 0.428
N 2.021 -4.349 -0.345
N 2.781 -3.695 -1.284
C 2.701 -2.397 -1.407
C 1.847 -1.596 -0.601
N 1.763 -0.255 -0.744
H -3.326 1.933 -1.850
H -1.176 3.556 1.730
H -3.543 0.524 1.833
H 0.641 -4.229 1.153
H 3.319 -1.933 -2.164

Vibrational wavenumbers, cm⁻¹: 24, 33, 43, 69, 100, 114, 154, 169, 174, 197, 202, 241, 279, 300, 313, 361, 375, 393, 408, 444, 472, 510, 531, 536, 547, 550, 589, 598, 651, 678, 704, 734, 760, 817, 843, 848, 870, 895, 923, 934, 966, 974, 993, 1047, 1076, 1186, 1199, 1226, 1249, 1277, 1296, 1316, 1347, 1382, 1393, 1414, 1432, 1456, 1462, 1538, 1613, 1621, 1691, 1821, 3194, 3196, 3258, 3796, 3842
Zero-point energy: 404.6 kJ/mol
Entropy at 298.15 K (vibrations below 60 cm^-1 counted as 60): 550.9 J/(mol K)
Rotational constants (GHz): 0.652, 0.217, 0.200

**O=C(O)N(O)c1ccncc1C(F)(F)F, C7H5F3N2O3**

20
C7H5F3N2O3
O -0.859 1.143 2.588
C -1.008 1.656 1.508
O -1.663 2.808 1.299
N -0.583 1.106 0.322
O -0.646 1.897 -0.819
C 0.286 0.002 0.237
C 1.242 -0.233 1.219
C 2.100 -1.312 1.077
N 2.080 -2.155 0.043
C 1.153 -1.932 -0.884
C 0.229 -0.889 -0.843
C -0.778 -0.813 -1.956
F -0.984 -2.014 -2.499
F -1.979 -0.377 -1.529
F -0.400 -0.001 -2.948
H -1.957 3.087 2.173
H -1.523 1.738 -1.186
H 1.311 0.413 2.078
H 2.853 -1.499 1.831
H 1.127 -2.627 -1.711

Vibrational wavenumbers, cm⁻¹: 50, 69, 83, 98, 142, 176, 212, 254, 283, 302, 336, 374, 394, 437, 470, 480, 548, 558, 586, 619, 631, 634, 692, 749, 771, 782, 803, 855, 958, 1008, 1012, 1056, 1117, 1148, 1163, 1186, 1210, 1239, 1263, 1317, 1332, 1363, 1445, 1454, 1475, 1537, 1616, 1639, 1802, 3187, 3203, 3249, 3767, 3801
Zero-point energy: 340.5 kJ/mol
Entropy at 298.15 K (vibrations below 60 cm^-1 counted as 60): 469.9 J/(mol K)
Rotational constants (GHz): 0.828, 0.557, 0.374